# Computed reaction enthalpies from bond strengths (isolated molecules, 298.15 K, bond dissociation enthalpies in kcal/mol, ±0.5 kcal/mol)

CN(C)C(C)(C)CC=O + N → NCC=O + CC(C)N(C)C: ΔH 9.8 kcal/mol
  broken: C-C in CN(C)C(C)(C)CC=O 73.4, N-H in N 107.2
  formed: C-N in NCC=O 79.3, C-H in CC(C)N(C)C 91.5